Bonds broken and formed (calculated, isolated molecules, 298.15 K, bond dissociation enthalpies in kcal/mol, machine-learned potential, ±0.4 kcal/mol)

CCCN=O + S -> CCS + CN=O; broken C-C in CCCN=O 59.7, S-H in S 90.9; formed C-S in CCS 74.3, C-H in CN=O 71.5; ΔH 150.6 - 145.8 = 4.8 kcal/mol